# Isomers of C2HN3O2S (calculated, gas phase, 298.15 K, ±1.5 kJ/mol)

isomer,ΔH relative to the lowest isomer listed (kJ/mol)
O=[N+]([O-])c1csnn1,326
O=[N+]([O-])c1nncs1,324
O=[N+]([O-])c1ncsn1,253
O=C(O)c1nnsn1,0
O=[N+]([O-])c1cnns1,339
O=[N+]([O-])c1ncns1,253